Calculated heats of reaction (gas phase, 298.15 K, ±2 to 4 kJ/mol)

reaction: type; reaction enthalpy (kJ/mol)
- Cc1ccc(CSCc2ccc(C#N)cc2)cc1 + ClCl → Cc1ccc(CSC(Cl)c2ccc(C#N)cc2)cc1 + Cl: chlorination of a saturated carbon; -114.5
- Cc1ccc(CSCc2ccc(C#N)cc2)cc1 + O → Cc1ccc(CSCc2ccc(C(N)=O)cc2)cc1: addition of water to the C≡N bond; -71.2
- Cc1ccc(CSCc2ccc(C#N)cc2)cc1 + ClCl → Cc1ccc(CSCc2ccc(C#N)c(Cl)c2)cc1 + Cl: chlorination of the aromatic ring; -119.6
- Cc1ccc(CSCc2ccc(C#N)cc2)cc1 + ClCl → N#Cc1ccc(CSCc2ccc(CCl)cc2)cc1 + Cl: chlorination of a saturated carbon; -112.9
- Cc1ccc(CSCc2cccs2)cc1 + ClCl → ClCc1ccc(CSCc2cccs2)cc1 + Cl: chlorination of a saturated carbon; -114.8
- Cc1ccc(CSCc2cccs2)cc1 + ClCl → Cc1ccc(CSCc2cc(Cl)cs2)cc1 + Cl: chlorination of the aromatic ring; -117.4
- Cc1ccc(CSCc2cccs2)cc1 + O[N+](=O)[O-] → Cc1ccc(CSCc2cc([N+](=O)[O-])cs2)cc1 + O: nitration of the aromatic ring with nitric acid; -124.2
- Cc1ccc(CSCc2cccs2)cc1 + ClCl → Cc1ccc(CSCc2cccs2)cc1Cl + Cl: chlorination of the aromatic ring; -128.2
- ClCCSCBr + O → OCCSCBr + Cl: exchange of chlorine for hydroxyl; 20.5
- ClCCSCBr + N → NCSCCCl + Br: exchange of bromine for amino; 12.2
- ClCCSCBr + OO → O=S(CBr)CCCl + O: oxidation of the sulfur atom with hydrogen peroxide; -206.5